## Electron affinities of radicals, computed (isolated molecules, 298.15 K, from a machine-learned potential, ±0.5 kcal/mol)

| radical | anion | electron affinity (kcal/mol) |
| --- | --- | --- |
| O=C1[CH]C(C(F)(F)F)C(=O)O1 | O=C1[CH-]C(C(F)(F)F)C(=O)O1 | 72.1 |
| O=C1C[C](C(F)(F)F)C(=O)O1 | O=C1C[C-](C(F)(F)F)C(=O)O1 | 79.1 |
| [CH2]C(=O)Oc1ccc(C)cc1 | [CH2-]C(=O)Oc1ccc(C)cc1 | 49.1 |
| CC([N]N)c1cscn1 | CC([N-]N)c1cscn1 | 9.0 |
| CC(N[NH])c1cscn1 | CC(N[NH-])c1cscn1 | 7.3 |